**Calculated enthalpies of homolysis (gas phase, 298.15 K, some bonds left out, from a machine-learned potential, ±0.02 eV)**

**CC(=O)Nc1ccc(C2CC2)[nH]1**

bond	radicals formed	enthalpy of homolysis (eV)
C-N	acetyl radical, C[C]=O + [NH]c1ccc(C2CC2)[nH]1	3.193
N-H	CC(=O)[N]c1ccc(C2CC2)[nH]1 + hydrogen atom, [H]	3.448
N-H	CC(=O)NC1=CC=C(C2CC2)[N]1 + hydrogen atom, [H]	3.473
C-C	methyl radical, [CH3] + O=[C]Nc1ccc(C2CC2)[nH]1	3.911
C-H	CC(=O)Nc1ccc([C]2CC2)[nH]1 + hydrogen atom, [H]	4.138
C-H	[CH2]C(=O)Nc1ccc(C2CC2)[nH]1 + hydrogen atom, [H]	4.209
C-H	CC(=O)Nc1ccc(C2[CH]C2)[nH]1 + hydrogen atom, [H]	4.736
C-N	CC([NH])=O + [c]1ccc(C2CC2)[nH]1	5.144
C-H	CC(=O)Nc1c[c]c(C2CC2)[nH]1 + hydrogen atom, [H]	5.180
C-H	CC(=O)Nc1[c]cc(C2CC2)[nH]1 + hydrogen atom, [H]	5.193
C-C	CC(=O)Nc1cc[c][nH]1 + [CH]1CC1	5.222

**CC(=O)Nc1ccc(Cc2ccccc2)[nH]1**

bond	radicals formed	enthalpy of homolysis (eV)
C-N	acetyl radical, C[C]=O + [NH]c1ccc(Cc2ccccc2)[nH]1	3.206
N-H	CC(=O)[N]c1ccc(Cc2ccccc2)[nH]1 + hydrogen atom, [H]	3.516
N-H	CC(=O)NC1=CC=C(Cc2ccccc2)[N]1 + hydrogen atom, [H]	3.599
C-C	[CH2]c1ccc(NC(C)=O)[nH]1 + phenyl radical, [c]1ccccc1	3.797
C-C	methyl radical, [CH3] + O=[C]Nc1ccc(Cc2ccccc2)[nH]1	3.910
C-H	[CH2]C(=O)Nc1ccc(Cc2ccccc2)[nH]1 + hydrogen atom, [H]	4.211
C-C	CC(=O)Nc1cc[c][nH]1 + benzyl radical, [CH2]c1ccccc1	4.301
C-H	CC(=O)Nc1ccc(Cc2c[c]ccc2)[nH]1 + hydrogen atom, [H]	4.873
C-H	CC(=O)Nc1ccc(Cc2[c]cccc2)[nH]1 + hydrogen atom, [H]	4.884
C-H	CC(=O)Nc1ccc(Cc2cc[c]cc2)[nH]1 + hydrogen atom, [H]	4.893
C-N	CC([NH])=O + [c]1ccc(Cc2ccccc2)[nH]1	5.139
C-H	CC(=O)Nc1c[c]c(Cc2ccccc2)[nH]1 + hydrogen atom, [H]	5.181
C-H	CC(=O)Nc1[c]cc(Cc2ccccc2)[nH]1 + hydrogen atom, [H]	5.197

**CC(=O)Nc1ccc(F)[nH]1**

bond	radicals formed	enthalpy of homolysis (eV)
C-N	acetyl radical, C[C]=O + [NH]c1ccc(F)[nH]1	3.187
N-H	CC(=O)NC1=CC=C(F)[N]1 + hydrogen atom, [H]	3.328
N-H	CC(=O)[N]c1ccc(F)[nH]1 + hydrogen atom, [H]	3.495
C-C	methyl radical, [CH3] + O=[C]Nc1ccc(F)[nH]1	3.935
C-H	[CH2]C(=O)Nc1ccc(F)[nH]1 + hydrogen atom, [H]	4.216
C-N	CC([NH])=O + Fc1cc[c][nH]1	5.149
C-H	CC(=O)Nc1[c]cc(F)[nH]1 + hydrogen atom, [H]	5.210
C-H	CC(=O)Nc1c[c]c(F)[nH]1 + hydrogen atom, [H]	5.263
C-F	CC(=O)Nc1cc[c][nH]1 + fluorine atom, [F]	5.584

**CC(=O)Nc1ccc(OC(C)=O)[nH]1**

bond	radicals formed	enthalpy of homolysis (eV)
C-O	CC(=O)Nc1ccc([O])[nH]1 + acetyl radical, C[C]=O	2.360
C-N	acetyl radical, C[C]=O + CC(=O)Oc1ccc([NH])[nH]1	3.153
N-H	CC(=O)NC1=CC=C(OC(C)=O)[N]1 + hydrogen atom, [H]	3.404
N-H	CC(=O)[N]c1ccc(OC(C)=O)[nH]1 + hydrogen atom, [H]	3.469
C-C	methyl radical, [CH3] + CC(=O)Oc1ccc(N[C]=O)[nH]1	3.907
C-C	CC(=O)Nc1ccc(O[C]=O)[nH]1 + methyl radical, [CH3]	4.086
C-H	[CH2]C(=O)Nc1ccc(OC(C)=O)[nH]1 + hydrogen atom, [H]	4.209
C-H	[CH2]C(=O)Oc1ccc(NC(C)=O)[nH]1 + hydrogen atom, [H]	4.237
C-O	CC(=O)Nc1cc[c][nH]1 + CC([O])=O	4.536
C-N	CC([NH])=O + CC(=O)Oc1cc[c][nH]1	5.083
C-H	CC(=O)Nc1[c]cc(OC(C)=O)[nH]1 + hydrogen atom, [H]	5.206
C-H	CC(=O)Nc1c[c]c(OC(C)=O)[nH]1 + hydrogen atom, [H]	5.225